Relaxed molecules: calculated positions (Å); atoms in the order of the SMILES, hydrogens last

atom x y z
C1 -3.626 0.679 0.359
S2 -2.895 -0.198 -1.039
C3 -1.209 0.447 -1.027
C4 -0.196 -0.370 -0.208
N5 -0.179 -1.728 -0.720
C6 -0.570 -0.289 1.229
N7 -0.880 -0.202 2.341
C8 1.184 0.264 -0.386
C9 2.308 -0.423 0.365
C10 3.635 0.284 0.349
O11 2.147 -1.478 0.938
H12 -3.185 0.377 1.304
H13 -4.682 0.422 0.353
H14 -3.525 1.753 0.219
H15 -0.870 0.421 -2.063
H16 -1.229 1.483 -0.690
H17 -1.115 -2.112 -0.674
H18 0.432 -2.294 -0.146
H19 1.160 1.315 -0.087
H20 1.430 0.237 -1.451
H21 3.551 1.224 0.897
H22 3.923 0.528 -0.674
H23 4.391 -0.342 0.812

Bonds of each atom but hydrogen, with their lengths:
C1: S2 1.805, H12 1.086, H13 1.087, H14 1.088
S2: C1 1.805, C3 1.805
C3: S2 1.805, C4 1.538, H15 1.090, H16 1.090
C4: C3 1.538, N5 1.451, C6 1.487, C8 1.529
N5: C4 1.451, H17 1.013, H18 1.012
C6: C4 1.487, N7 1.158
N7: C6 1.158
C8: C4 1.529, C9 1.516, H19 1.093, H20 1.093
C9: C8 1.516, C10 1.504, O11 1.211
C10: C9 1.504, H21 1.091, H22 1.090, H23 1.085
O11: C9 1.211

Double bond: C9=O11
Triple bond: C6#N7

SMILES: CSC[C@](N)(C#N)CC(C)=O


atom x y z
C1 -0.270 1.632 3.500
C2 -0.074 1.065 2.456
C3 0.175 0.424 1.166
C4 1.115 1.306 0.340
O5 0.999 1.503 -0.839
C6 -1.099 0.107 0.433
C7 -1.256 -0.806 -0.526
S8 -0.056 -1.998 -1.064
C9 0.254 -1.232 -2.661
O10 1.185 -1.853 -0.264
H11 -0.445 2.116 4.430
H12 0.754 -0.493 1.314
H13 1.943 1.741 0.923
H14 -1.954 0.721 0.685
H15 -2.217 -0.936 -1.012
H16 0.634 -0.228 -2.489
H17 0.988 -1.856 -3.164
H18 -0.674 -1.212 -3.229

Bonds of each atom but hydrogen, with their lengths:
C1: C2 1.204, H11 1.063
C2: C1 1.204, C3 1.462
C3: C2 1.462, C4 1.531, C6 1.504, H12 1.095
C4: C3 1.531, O5 1.201, H13 1.102
O5: C4 1.201
C6: C3 1.504, C7 1.333, H14 1.082
C7: C6 1.333, S8 1.775, H15 1.085
S8: C7 1.775, C9 1.798, O10 1.484
C9: S8 1.798, H16 1.087, H17 1.087, H18 1.088
O10: S8 1.484

Double bonds: C4=O5, C6=C7, S8=O10
Triple bond: C1#C2

SMILES: C#C[C@H](C=O)/C=C\[S@@](C)=O


atom x y z
C1 1.792 0.154 -1.282
S2 0.275 0.863 -1.973
B3 -0.814 1.056 -0.589
C4 -0.499 0.615 0.865
Si5 -1.063 -1.158 1.111
H6 2.250 0.846 -0.581
H7 1.582 -0.791 -0.790
H8 2.474 -0.015 -2.111
H9 -1.875 1.508 -0.890
H10 0.562 0.644 1.120
H11 -1.050 1.215 1.593
H12 -0.841 -1.580 2.509
H13 -2.497 -1.298 0.794
H14 -0.296 -2.058 0.224

Bonds of each atom but hydrogen, with their lengths:
C1: S2 1.811, H6 1.086, H7 1.086, H8 1.087
S2: C1 1.811, B3 1.772
B3: S2 1.772, C4 1.552, H9 1.192
C4: B3 1.552, Si5 1.877, H10 1.092, H11 1.093
Si5: C4 1.877, H12 1.477, H13 1.475, H14 1.478

SMILES: CSBC[SiH3]


atom x y z
C1 -2.032 1.954 -1.003
O2 -0.684 2.363 -1.134
C3 0.255 1.571 -0.555
C4 1.582 1.970 -0.735
C5 2.602 1.234 -0.157
C6 2.319 0.095 0.592
C7 1.000 -0.323 0.751
C8 0.717 -1.552 1.506
C9 -0.268 -2.435 1.260
Si10 -1.461 -2.465 -0.167
C11 -0.037 0.434 0.190
H12 -2.187 0.965 -1.437
H13 -2.343 1.943 0.044
H14 -2.620 2.687 -1.546
H15 1.783 2.858 -1.316
H16 3.628 1.548 -0.291
H17 3.120 -0.479 1.036
H18 1.407 -1.754 2.320
H19 -0.319 -3.282 1.938
H20 -1.920 -3.857 -0.341
H21 -0.824 -1.997 -1.412
H22 -2.657 -1.628 0.080
H23 -1.060 0.148 0.376

Bonds of each atom but hydrogen, with their lengths:
C1: O2 1.415, H12 1.091, H13 1.092, H14 1.085
O2: C1 1.415, C3 1.358
C3: O2 1.358, C4 1.397, C11 1.390
C4: C3 1.397, C5 1.384, H15 1.080
C5: C4 1.384, C6 1.392, H16 1.081
C6: C5 1.392, C7 1.393, H17 1.081
C7: C6 1.393, C8 1.470, C11 1.401
C8: C7 1.470, C9 1.346, H18 1.086
C9: C8 1.346, Si10 1.860, H19 1.086
Si10: C9 1.860, H20 1.476, H21 1.475, H22 1.481
C11: C3 1.390, C7 1.401, H23 1.078

Double bond: C8=C9
Aromatic bonds: C3:C4, C3:C11, C4:C5, C5:C6, C6:C7, C7:C11

SMILES: COc1cccc(/C=C\[SiH3])c1


atom x y z
C1 -1.448 1.069 1.093
Si2 -0.519 -0.350 0.326
C3 -0.204 -1.716 1.554
C4 -1.473 -1.051 -1.120
C5 1.140 0.292 -0.358
C6 1.409 0.382 -1.833
S7 0.451 1.737 -2.586
N8 2.112 0.732 0.353
O9 1.801 0.691 1.728
H10 -0.867 1.515 1.899
H11 -1.655 1.838 0.349
H12 -2.400 0.728 1.502
H13 0.266 -1.335 2.458
H14 0.447 -2.483 1.131
H15 -1.147 -2.194 1.826
H16 -2.434 -1.432 -0.772
H17 -0.944 -1.883 -1.588
H18 -1.668 -0.295 -1.881
H19 2.469 0.531 -2.021
H20 1.076 -0.513 -2.354
H21 0.987 2.707 -1.837
H22 2.605 1.028 2.129

Bonds of each atom but hydrogen, with their lengths:
C1: Si2 1.861, H10 1.089, H11 1.090, H12 1.091
Si2: C1 1.861, C3 1.864, C4 1.869, C5 1.906
C3: Si2 1.864, H13 1.088, H14 1.091, H15 1.092
C4: Si2 1.869, H16 1.091, H17 1.091, H18 1.090
C5: Si2 1.906, C6 1.502, N8 1.282
C6: C5 1.502, S7 1.822, H19 1.087, H20 1.088
S7: C6 1.822, H21 1.338
N8: C5 1.282, O9 1.410
O9: N8 1.410, H22 0.960

Double bond: C5=N8

SMILES: C[Si](C)(C)/C(CS)=N\O


atom x y z
C1 -1.091 0.137 -2.695
C2 -0.452 0.211 -1.385
C3 0.070 0.286 -0.303
C4 0.707 0.343 1.016
C5 0.862 -1.051 1.638
C6 -0.060 1.215 1.922
N7 -0.651 1.877 2.662
H8 -0.368 -0.134 -3.460
H9 -1.884 -0.609 -2.694
H10 -1.527 1.098 -2.961
H11 1.695 0.795 0.909
H12 -0.114 -1.508 1.779
H13 1.449 -1.678 0.972
H14 1.362 -0.982 2.600

Bonds of each atom but hydrogen, with their lengths:
C1: C2 1.459, H8 1.087, H9 1.089, H10 1.088
C2: C1 1.459, C3 1.204
C3: C2 1.204, C4 1.466
C4: C3 1.466, C5 1.534, C6 1.473, H11 1.092
C5: C4 1.534, H12 1.087, H13 1.087, H14 1.086
C6: C4 1.473, N7 1.155
N7: C6 1.155

Triple bonds: C2#C3, C6#N7

SMILES: CC#C[C@H](C)C#N


atom x y z
N1 1.311 -0.368 0.408
C2 0.492 0.645 0.126
S3 0.850 2.236 0.333
C4 -0.837 0.215 -0.465
O5 -1.087 -1.176 -0.343
H6 1.008 -1.309 0.223
H7 2.228 -0.175 0.767
H8 -1.624 0.818 -0.014
H9 -0.810 0.444 -1.529
H10 -1.530 -1.331 0.492

Bonds of each atom but hydrogen, with their lengths:
N1: C2 1.333, H6 1.006, H7 1.004
C2: N1 1.333, S3 1.644, C4 1.517
S3: C2 1.644
C4: C2 1.517, O5 1.419, H8 1.089, H9 1.089
O5: C4 1.419, H10 0.958

Double bond: C2=S3

SMILES: NC(=S)CO


atom x y z
Cl1 -3.732 -0.234 0.685
C2 -2.008 -0.393 0.934
C3 -1.330 -1.704 0.823
N4 -1.197 -0.678 -0.208
C5 0.016 0.013 -0.366
C6 0.035 1.402 -0.448
C7 1.250 2.035 -0.662
N8 2.416 1.397 -0.800
C9 2.376 0.065 -0.724
C10 1.218 -0.672 -0.510
H11 -1.641 0.327 1.652
H12 -1.905 -2.570 0.533
H13 -0.481 -1.876 1.475
H14 -0.879 1.973 -0.356
H15 1.290 3.115 -0.726
H16 3.323 -0.446 -0.840
H17 1.250 -1.751 -0.463

Bonds of each atom but hydrogen, with their lengths:
Cl1: C2 1.749
C2: Cl1 1.749, C3 1.480, N4 1.429, H11 1.081
C3: C2 1.480, N4 1.461, H12 1.079, H13 1.084
N4: C2 1.429, C3 1.461, C5 1.405
C5: N4 1.405, C6 1.392, C10 1.391
C6: C5 1.392, C7 1.387, H14 1.082
C7: C6 1.387, N8 1.336, H15 1.083
N8: C7 1.336, C9 1.335
C9: N8 1.335, C10 1.389, H16 1.082
C10: C5 1.391, C9 1.389, H17 1.080

Aromatic bonds: C5:C6, C5:C10, C6:C7, C7:N8, N8:C9, C9:C10

SMILES: Cl[C@H]1CN1c1ccncc1